**Computed reaction enthalpies from bond strengths (gas phase, 298.15 K, bond dissociation enthalpies in kcal/mol, ±0.6 kcal/mol)**

CCc1cc2cccc(C)c2[nH]1 + CCl -> C + CCc1cc2cccc(CCl)c2[nH]1
Broken: H-C in CCc1cc2cccc(C)c2[nH]1 88.7, C-Cl in CCl 83.6
Formed: H-C in C 104.7, C-Cl in CCc1cc2cccc(CCl)c2[nH]1 72.1
ΔH = 172.3 - 176.8 = -4.5 kcal/mol